Calculated reaction energies (isolated molecules, 298.15 K, ±4 kJ/mol)

{"reaction": "CN(C)c1cccc(C(=O)NCO)c1 -> CN(C)c1cccc(C(=O)NC=O)c1 + [H][H] (hydrogen)", "type": "loss of hydrogen from the alcohol", "heat_of_reaction_kj_per_mol": 44, "gibbs_energy_of_reaction_kj_per_mol": 6}
{"reaction": "CN(C)c1cccc(C(=O)NCO)c1 + ClCl (chlorine) -> CN(C)c1cc(C(=O)NCO)ccc1Cl + Cl (hydrogen chloride)", "type": "chlorination of the aromatic ring", "heat_of_reaction_kj_per_mol": -113, "gibbs_energy_of_reaction_kj_per_mol": -108}
{"reaction": "CN(C)c1cccc(C(=O)NCO)c1 + ClCl (chlorine) -> CN(C)c1cccc(C(=O)NC(O)Cl)c1 + Cl (hydrogen chloride)", "type": "chlorination of a saturated carbon", "heat_of_reaction_kj_per_mol": -131, "gibbs_energy_of_reaction_kj_per_mol": -127}
{"reaction": "CN(C)c1cccc(C(=O)NCO)c1 + ClCl (chlorine) -> CN(CCl)c1cccc(C(=O)NCO)c1 + Cl (hydrogen chloride)", "type": "chlorination of a saturated carbon", "heat_of_reaction_kj_per_mol": -138, "gibbs_energy_of_reaction_kj_per_mol": -134}
{"reaction": "CN(C)c1cccc(C(=O)NCO)c1 + C (methane) -> Cc1cccc(N(C)C)c1 + O=CNCO", "type": "exchange of groups with methane", "heat_of_reaction_kj_per_mol": 43, "gibbs_energy_of_reaction_kj_per_mol": 30}
{"reaction": "CN(C)c1cccc(C(=O)NCO)c1 + ClCl (chlorine) -> CN(C)c1cc(Cl)cc(C(=O)NCO)c1 + Cl (hydrogen chloride)", "type": "chlorination of the aromatic ring", "heat_of_reaction_kj_per_mol": -124, "gibbs_energy_of_reaction_kj_per_mol": -122}
{"reaction": "CN(C)c1cccc(C(=O)NCO)c1 + O[N+](=O)[O-] (nitric acid) -> CN(C)c1cc(C(=O)NCO)ccc1[N+](=O)[O-] + O (water)", "type": "nitration of the aromatic ring with nitric acid", "heat_of_reaction_kj_per_mol": -98, "gibbs_energy_of_reaction_kj_per_mol": -91}
{"reaction": "CN(C)c1cccc(C(=O)NCO)c1 + O[N+](=O)[O-] (nitric acid) -> CN(C)c1cccc(C(=O)NCO)c1[N+](=O)[O-] + O (water)", "type": "nitration of the aromatic ring with nitric acid", "heat_of_reaction_kj_per_mol": -91, "gibbs_energy_of_reaction_kj_per_mol": -83}
{"reaction": "CN(C)c1cccc(C(=O)NCS(C)(=O)=O)c1 + C (methane) -> CS(=O)(=O)CNC=O + Cc1cccc(N(C)C)c1", "type": "exchange of groups with methane", "heat_of_reaction_kj_per_mol": 45, "gibbs_energy_of_reaction_kj_per_mol": 28}
{"reaction": "CN(C)c1cccc(C(=O)NCS(C)(=O)=O)c1 + ClCl (chlorine) -> CN(C)c1ccc(Cl)c(C(=O)NCS(C)(=O)=O)c1 + Cl (hydrogen chloride)", "type": "chlorination of the aromatic ring", "heat_of_reaction_kj_per_mol": -113, "gibbs_energy_of_reaction_kj_per_mol": -110}
{"reaction": "CN(C)c1cccc(C(=O)NCS(C)(=O)=O)c1 + ClCl (chlorine) -> CN(C)c1cccc(C(=O)NCS(=O)(=O)CCl)c1 + Cl (hydrogen chloride)", "type": "chlorination of a saturated carbon", "heat_of_reaction_kj_per_mol": -92, "gibbs_energy_of_reaction_kj_per_mol": -88}
{"reaction": "CN(C)c1cccc(C(=O)NCS(C)(=O)=O)c1 + ClCl (chlorine) -> CN(C)c1cccc(C(=O)NCS(C)(=O)=O)c1Cl + Cl (hydrogen chloride)", "type": "chlorination of the aromatic ring", "heat_of_reaction_kj_per_mol": -97, "gibbs_energy_of_reaction_kj_per_mol": -92}
{"reaction": "CN(C)c1cccc(C(=O)NCS(C)(=O)=O)c1 + O[N+](=O)[O-] (nitric acid) -> CN(C)c1cc(C(=O)NCS(C)(=O)=O)ccc1[N+](=O)[O-] + O (water)", "type": "nitration of the aromatic ring with nitric acid", "heat_of_reaction_kj_per_mol": -100, "gibbs_energy_of_reaction_kj_per_mol": -91}
{"reaction": "CN(C)c1cccc(C(=O)NCS(C)(=O)=O)c1 + O (water) -> CN(C)c1cccc(C(=O)O)c1 + CS(=O)(=O)CN", "type": "hydrolysis of the C(=O)-N bond", "heat_of_reaction_kj_per_mol": 23, "gibbs_energy_of_reaction_kj_per_mol": 13}
{"reaction": "CN(C)c1cccc(C(=O)NCS(C)(=O)=O)c1 + ClCl (chlorine) -> CN(CCl)c1cccc(C(=O)NCS(C)(=O)=O)c1 + Cl (hydrogen chloride)", "type": "chlorination of a saturated carbon", "heat_of_reaction_kj_per_mol": -137, "gibbs_energy_of_reaction_kj_per_mol": -132}
{"reaction": "CN(C)c1cccc(C(=O)NCS(C)(=O)=O)c1 + O[N+](=O)[O-] (nitric acid) -> CN(C)c1ccc([N+](=O)[O-])c(C(=O)NCS(C)(=O)=O)c1 + O (water)", "type": "nitration of the aromatic ring with nitric acid", "heat_of_reaction_kj_per_mol": -113, "gibbs_energy_of_reaction_kj_per_mol": -107}